Bond lengths and angles (computed, isolated molecules, atoms numbered as in the SMILES, hydrogens last)

NCCC#CCBr:

| bond | length (Å) |
| --- | --- |
| N1-C2 | 1.457 |
| C2-C3 | 1.527 |
| C3-C4 | 1.462 |
| C4#C5 | 1.207 |
| C5-C6 | 1.445 |
| C6-Br7 | 1.959 |

| angle | value (degrees) |
| --- | --- |
| N1-C2-C3 | 109.7 |
| C2-C3-C4 | 111.0 |
| C3-C4-C5 | 176.5 |
| C4-C5-C6 | 179.7 |
| C5-C6-Br7 | 111.1 |

NCCC#CCC=O:

| bond | length (Å) |
| --- | --- |
| N1-C2 | 1.451 |
| C2-C3 | 1.539 |
| C3-C4 | 1.460 |
| C4#C5 | 1.206 |
| C5-C6 | 1.454 |
| C6-C7 | 1.514 |
| C7=O8 | 1.203 |

| angle | value (degrees) |
| --- | --- |
| N1-C2-C3 | 115.6 |
| C2-C3-C4 | 110.4 |
| C3-C4-C5 | 173.7 |
| C4-C5-C6 | 175.4 |
| C5-C6-C7 | 112.9 |
| C6-C7-O8 | 124.9 |